**Geometry and vibrations of CC[C@@H]1C[C@H]1CO, C6H12O (calculated, gas phase, Å, at the energy minimum)**

19
C6H12O
H -1.74 -1.81 0.24
H 0.17 2.50 0.98
C 0.20 1.64 1.65
C -1.25 -1.22 -0.53
H 1.19 1.19 1.57
H 1.96 0.66 -1.13
H 0.72 -1.44 0.46
H 1.42 -1.97 -1.91
H 0.46 -0.60 -2.48
H 0.08 2.00 2.66
H -1.66 -1.34 -1.52
O 2.24 -0.18 -1.49
C 0.23 -1.01 -0.41
H -0.86 -0.21 1.96
C -0.88 0.64 1.27
H -0.76 0.89 -0.91
C -0.72 0.13 -0.14
C 1.07 -0.97 -1.65
H -1.87 1.10 1.38

Frequencies (harmonic, cm-1): 78, 115, 138, 204, 262, 312, 324, 391, 451, 502, 759, 811, 818, 889, 933, 972, 997, 1036, 1052, 1068, 1098, 1116, 1134, 1178, 1211, 1221, 1249, 1300, 1333, 1351, 1384, 1414, 1422, 1459, 1494, 1507, 1511, 1515, 1519, 2999, 3029, 3032, 3066, 3097, 3105, 3116, 3124, 3141, 3154, 3230, 3825
Zero-point energy: 451 kJ/mol
Entropy at 298.15 K (vibrations below 60 cm^-1 counted as 60): 369.9 J/(mol K)
Rotational constants (GHz): 3.594, 1.833, 1.311